Computed positions (Å), relaxed molecules. Atoms in no particular order

22
C9H12Si
H 0.100 -1.815 -4.139
C -0.008 0.153 1.795
H -1.180 0.771 -2.668
H 0.185 -0.090 -4.478
H 2.046 -1.891 -1.790
C 0.610 -0.889 -3.872
H -1.549 1.570 1.799
H -2.238 0.823 4.786
C 1.105 -0.958 -0.106
H 0.112 0.297 4.843
C -0.701 0.534 -0.598
C -0.534 0.280 -1.950
C -0.863 0.990 2.410
H 1.659 -1.000 -4.140
C 0.120 -0.081 0.352
Si -0.909 1.182 4.248
C 1.271 -1.210 -1.462
H 0.682 -0.423 2.406
H -1.478 1.218 -0.282
C 0.452 -0.595 -2.408
H -0.635 2.579 4.643
H 1.753 -1.445 0.612

Bonds of each atom but hydrogen, with their lengths:
C2: C13 1.345, C15 1.467, H18 1.087
C6: H1 1.090, H4 1.089, H14 1.088, C20 1.502
C9: C15 1.396, C17 1.389, H22 1.083
C11: C12 1.386, C15 1.398, H19 1.082
C12: H3 1.083, C11 1.386, C20 1.396
C13: C2 1.345, H7 1.086, Si16 1.849
C15: C2 1.467, C9 1.396, C11 1.398
Si16: H8 1.478, H10 1.476, C13 1.849, H21 1.477
C17: H5 1.083, C9 1.389, C20 1.394
C20: C6 1.502, C12 1.396, C17 1.394

Double bond: C2=C13
Aromatic bonds: C9:C15, C9:C17, C11:C12, C11:C15, C12:C20, C17:C20

C2=C13 E: C15 and Si16 on opposite sides

SMILES: Cc1ccc(/C=C/[SiH3])cc1

Atoms in the order of the SMILES: C6, C20, C12, C11, C15, C2, C13, Si16, C9, C17

---

26
C11H10N2O3
C 0.545 -3.325 -0.994
H -0.417 0.580 -1.403
C -0.836 -3.342 0.811
H -1.429 3.686 -0.437
H 0.983 -3.877 -1.815
C 2.019 0.565 0.335
C 0.797 2.197 -0.797
H -2.224 0.770 0.282
H 2.874 2.302 -0.496
C 0.300 -1.302 0.268
C -1.499 1.566 0.143
H 1.574 -1.506 -1.466
C 0.872 -1.989 -0.800
C -0.571 -2.007 1.092
C -1.997 2.938 0.094
H 0.294 0.424 1.518
O 0.601 3.219 -1.404
C 0.560 0.157 0.492
O -1.359 2.421 1.276
H -1.513 -3.905 1.440
N -0.298 -4.006 -0.213
H -3.061 3.104 0.198
N 2.029 1.780 -0.331
H -1.034 -1.528 1.944
O 2.995 -0.018 0.726
C -0.205 1.098 -0.463

Bonds of each atom but hydrogen, with their lengths:
C1: H5 1.082, C13 1.389, N21 1.336
C3: C14 1.390, H20 1.082, N21 1.334
C6: C18 1.523, N23 1.386, O25 1.202
C7: O17 1.205, N23 1.382, C26 1.524
C10: C13 1.393, C14 1.391, C18 1.499
C11: H8 1.086, C15 1.460, O19 1.426, C26 1.504
C13: C1 1.389, C10 1.393, H12 1.082
C14: C3 1.390, C10 1.391, H24 1.082
C15: H4 1.079, C11 1.460, O19 1.439, H22 1.082
O17: C7 1.205
C18: C6 1.523, C10 1.499, H16 1.093, C26 1.544
O19: C11 1.426, C15 1.439
N21: C1 1.336, C3 1.334
N23: C6 1.386, C7 1.382, H9 1.007
O25: C6 1.202
C26: H2 1.094, C7 1.524, C11 1.504, C18 1.544

Double bonds: C6=O25, C7=O17
Aromatic bonds: C1:C13, C1:N21, C3:C14, C3:N21, C10:C13, C10:C14

C18 [C@H]: H16, C10, C26 anticlockwise seen from C6

SMILES: O=C1NC(=O)[C@H](c2ccncc2)[C@H]1[C@@H]1CO1

Atoms in the order of the SMILES: O17, C7, N23, C6, O25, C18, C10, C13, C1, N21, C3, C14, C26, C11, C15, O19

---

27
C11H12O4
C 1.851 0.149 -0.428
H 1.091 -0.675 2.782
C 1.962 -0.476 0.817
H -0.915 -1.496 -2.404
C 1.024 -0.211 1.810
O -1.292 2.969 -1.154
O -3.020 -0.450 -0.446
C -0.146 1.288 0.307
H 3.267 -1.269 3.023
O 3.019 -1.318 0.962
O -1.974 0.882 -1.925
H -0.748 0.872 2.321
H -1.688 2.709 0.924
H -3.270 2.230 -1.009
H 4.024 -2.603 2.130
C -2.406 -0.323 -1.472
H -2.442 -2.351 -2.080
C 0.806 1.020 -0.679
C -1.303 2.179 0.060
H 0.719 1.505 -1.641
H 2.597 -0.062 -1.180
C 3.139 -1.980 2.206
H 2.268 -2.607 2.404
C -2.227 1.945 -1.048
C -2.000 -1.417 -2.406
H -2.316 -1.178 -3.420
C -0.019 0.673 1.546

Bonds of each atom but hydrogen, with their lengths:
C1: C3 1.397, C18 1.383, H21 1.080
C3: C1 1.397, C5 1.391, O10 1.359
C5: H2 1.079, C3 1.391, C27 1.392
O6: C19 1.448, C24 1.391
O7: C16 1.202
C8: C18 1.397, C19 1.481, C27 1.389
O10: C3 1.359, C22 1.414
O11: C16 1.358, C24 1.401
C16: O7 1.202, O11 1.358, C25 1.495
C18: C1 1.383, C8 1.397, H20 1.081
C19: O6 1.448, C8 1.481, H13 1.084, C24 1.462
C22: H9 1.091, O10 1.414, H15 1.085, H23 1.091
C24: O6 1.391, O11 1.401, H14 1.082, C19 1.462
C25: H4 1.088, C16 1.495, H17 1.084, H26 1.089
C27: C5 1.392, C8 1.389, H12 1.082

Double bond: O7=C16
Aromatic bonds: C1:C3, C1:C18, C3:C5, C5:C27, C8:C18, C8:C27

SMILES: COc1ccc([C@H]2O[C@H]2OC(C)=O)cc1

Atoms in the order of the SMILES: C22, O10, C3, C5, C27, C8, C19, O6, C24, O11, C16, C25, O7, C18, C1

---

13
C5H7B
H -0.060 0.011 1.872
C -2.120 0.160 -1.778
H -2.010 1.164 0.045
B -0.119 -0.113 -0.298
H 0.694 1.354 1.085
C 1.919 -0.342 1.267
H 0.380 -0.859 -1.083
H 3.950 -1.299 1.579
H -1.652 -0.518 -2.481
C 2.999 -0.852 1.430
C 0.612 0.262 1.044
H -3.091 0.555 -2.053
C -1.502 0.479 -0.629

Bonds of each atom but hydrogen, with their lengths:
C2: H9 1.083, H12 1.084, C13 1.343
B4: H7 1.192, C11 1.574, C13 1.540
C6: C10 1.205, C11 1.457
C10: C6 1.205, H8 1.061
C11: H1 1.096, B4 1.574, H5 1.096, C6 1.457
C13: C2 1.343, H3 1.087, B4 1.540

Double bond: C2=C13
Triple bond: C6#C10

SMILES: C#CCBC=C

Atoms in the order of the SMILES: C10, C6, C11, B4, C13, C2